**Reaction enthalpies from bond strengths (computed, gas phase, 298.15 K, bond dissociation enthalpies in kJ/mol, machine-learned potential, ±3 kJ/mol)**

O=C1CCC(Cc2ccccc2)CC1CO + F -> FCc1ccccc1 + O=C1CCCCC1CO
Broken: C-C in O=C1CCC(Cc2ccccc2)CC1CO 325.4, F-H in F 570.3
Formed: C-F in FCc1ccccc1 414.0, C-H in O=C1CCCCC1CO 416.3
ΔH = 895.7 - 830.3 = 65.4 kJ/mol